## Vibrations (calculated, gas phase, harmonic)

### CC(=O)OC(C)(C)CC1CC1, C9H16O2

Harmonic vibrations (cm^-1): 47, 56, 82, 104, 148, 170, 191, 213, 259, 292, 311, 340, 345, 402, 427, 465, 536, 615, 644, 774, 794, 816, 844, 871, 898, 939, 948, 958, 984, 1029, 1039, 1048, 1053, 1070, 1085, 1120, 1145, 1193, 1208, 1230, 1244, 1274, 1300, 1328, 1351, 1403, 1409, 1420, 1436, 1473, 1480, 1481, 1487, 1491, 1498, 1504, 1519, 1524, 1785, 3029, 3045, 3050, 3063, 3100, 3116, 3129, 3137, 3138, 3142, 3146, 3157, 3166, 3178, 3228, 3241
Zero-point energy: 623 kJ/mol
Entropy at 298.15 K (vibrations below 60 cm^-1 counted as 60): 461.2 J/(mol K)
Rotational constants (GHz): 1.259, 1.005, 0.724

### COC(=O)c1ccc2nc(CO)[nH]c2c1, C10H10N2O3

Harmonic vibrations (cm^-1): 18, 44, 77, 111, 127, 160, 182, 184, 211, 277, 295, 318, 343, 382, 434, 479, 520, 538, 600, 613, 676, 692, 698, 760, 791, 822, 851, 851, 913, 941, 979, 1013, 1026, 1045, 1091, 1121, 1146, 1178, 1186, 1221, 1238, 1247, 1249, 1296, 1310, 1333, 1382, 1436, 1463, 1478, 1491, 1496, 1509, 1518, 1534, 1597, 1627, 1678, 1770, 3037, 3065, 3078, 3146, 3177, 3208, 3211, 3226, 3669, 3876
Zero-point energy: 510 kJ/mol
Entropy at 298.15 K (vibrations below 60 cm^-1 counted as 60): 484.3 J/(mol K)
Rotational constants (GHz): 2.027, 0.267, 0.236

### C[Si](C)(C)/C=C/[C@H](O)[N+](=O)[O-], C6H13NO3Si

Harmonic vibrations (cm^-1): 24, 55, 68, 89, 112, 152, 168, 177, 178, 189, 192, 209, 253, 272, 304, 343, 378, 459, 587, 644, 678, 689, 700, 704, 712, 746, 777, 805, 844, 865, 871, 888, 908, 974, 1030, 1188, 1216, 1279, 1290, 1290, 1298, 1322, 1351, 1403, 1428, 1458, 1460, 1461, 1471, 1471, 1479, 1627, 1664, 3028, 3028, 3029, 3110, 3111, 3112, 3113, 3116, 3116, 3119, 3121, 3159, 3772
Zero-point energy: 497 kJ/mol
Entropy at 298.15 K (vibrations below 60 cm^-1 counted as 60): 507.4 J/(mol K)
Rotational constants (GHz): 1.692, 0.423, 0.404

### O=CC(C=O)CCF, C5H7FO2

Harmonic vibrations (cm^-1): 60, 70, 99, 136, 203, 248, 313, 335, 487, 629, 651, 784, 841, 901, 960, 1018, 1049, 1082, 1139, 1144, 1235, 1254, 1304, 1352, 1392, 1418, 1422, 1434, 1470, 1530, 1771, 1783, 2935, 2982, 3012, 3050, 3078, 3106, 3141
Zero-point energy: 304 kJ/mol
Entropy at 298.15 K (vibrations below 60 cm^-1 counted as 60): 389.0 J/(mol K)
Rotational constants (GHz): 3.064, 1.335, 1.054

### CO[C@H](NC(=O)c1ccccc1)C(=O)O, C10H11NO4

Harmonic vibrations (cm^-1): 34, 40, 59, 70, 107, 117, 178, 199, 202, 240, 285, 315, 395, 410, 415, 470, 501, 519, 557, 624, 632, 683, 702, 707, 724, 739, 812, 855, 865, 949, 980, 996, 1008, 1013, 1018, 1049, 1100, 1116, 1145, 1176, 1186, 1188, 1204, 1222, 1228, 1284, 1327, 1346, 1357, 1400, 1416, 1482, 1488, 1497, 1511, 1526, 1554, 1630, 1653, 1741, 1848, 3029, 3042, 3122, 3162, 3175, 3188, 3199, 3208, 3214, 3637, 3689
Zero-point energy: 537 kJ/mol
Entropy at 298.15 K (vibrations below 60 cm^-1 counted as 60): 498.0 J/(mol K)
Rotational constants (GHz): 1.239, 0.323, 0.268

### Oc1nc[nH]n1, C2H3N3O

Harmonic vibrations (cm^-1): 331, 390, 451, 514, 671, 741, 766, 866, 990, 1016, 1097, 1169, 1240, 1299, 1410, 1499, 1528, 1640, 3275, 3689, 3838
Zero-point energy: 170 kJ/mol
Entropy at 298.15 K (vibrations below 60 cm^-1 counted as 60): 292.2 J/(mol K)
Rotational constants (GHz): 9.761, 3.966, 2.820